Calculated conformers (gas phase, atoms numbered as in the SMILES, hydrogens last, from a machine-learned potential, ±0.1 kcal/mol)

CC(=O)N1CCN(Br)CC1

conformer: shape, ΔE (kcal/mol)
- 1: C1-C2-N4-C5 178°, 0.00
- 2: C1-C2-N4-C5 -5°, 1.34
- 3: C1-C2-N4-C5 -176°, 6.45

CC(=O)N1CCN(C#N)CC1

- 1: C1-C2-N4-C5 -10°, 0.00
- 2: C1-C2-N4-C5 -177°, 5.03

CC(=O)N1CCN(C(C)(C)C)CC1

- 1: C1-C2-N4-C5 -174°; C6-N7-C8-C9 59°, 0.00
- 2: C1-C2-N4-C5 176°; C6-N7-C8-C9 -65°, 5.17
- 3: C1-C2-N4-C5 12°; C6-N7-C8-C9 -70°, 5.19
- 4: C1-C2-N4-C5 -175°; C6-N7-C8-C9 65°, 5.22